**Electron affinities of radicals, calculated (gas phase, 298.15 K, from a machine-learned potential, ±0.6 kcal/mol)**

radical: anion, electron affinity (kcal/mol)
[O]CCCc1cccc(C2CC2)c1: [O-]CCCc1cccc(C2CC2)c1, 51.2
[CH2]S(=O)(=O)N1CCOC(Cc2ccccc2)C1: [CH2-]S(=O)(=O)N1CCOC(Cc2ccccc2)C1, 55.3
[CH2]C(=O)NC1CCN(NC(C)=O)C(=O)C1: [CH2-]C(=O)NC1CCN(NC(C)=O)C(=O)C1, 41.1
CC(=O)[N]C1CCN(NC(C)=O)C(=O)C1: CC(=O)[N-]C1CCN(NC(C)=O)C(=O)C1, 74.7
CC(=O)[N]N1CCC(NC(C)=O)CC1=O: CC(=O)[N-]N1CCC(NC(C)=O)CC1=O, 72.4
[CH2]C(=O)NN1CCC(NC(C)=O)CC1=O: [CH2-]C(=O)NN1CCC(NC(C)=O)CC1=O, 57.2
CC(=O)NC1[CH]C(=O)N(NC(C)=O)CC1: CC(=O)NC1[CH-]C(=O)N(NC(C)=O)CC1, 54.4